Bond strengths, calculated (gas phase, 298.15 K, ±1.9 kJ/mol)

**O=CC=CC(O)CF**

bond	radicals formed	bond dissociation enthalpy (kJ/mol)
C-F	[CH2]C(O)C=CC=O + fluorine atom, [F]	475.4
C-H	O=C[C]=CC(O)CF + hydrogen atom, [H]	462.5
C-H	O=CC=[C]C(O)CF + hydrogen atom, [H]	460.9
O-H	[O]C(C=CC=O)CF + hydrogen atom, [H]	456.7
C-H	O=CC=CC(O)[CH]F + hydrogen atom, [H]	423.9
C-C	[CH]=CC=O + O[CH]CF	411.5
C-C	formyl radical, [CH]=O + [CH]=CC(O)CF	408.3
C-H	O=[C]C=CC(O)CF + hydrogen atom, [H]	378.1
C-O	O=CC=C[CH]CF + hydroxyl radical, [OH]	334.3
C-H	O=CC=C[C](O)CF + hydrogen atom, [H]	285.8
C-C	O=CC=C[CH]O + [CH2]F	256.5

**O=CC=CC(O)Cl**

bond	radicals formed	bond dissociation enthalpy (kJ/mol)
C-H	O=C[C]=CC(O)Cl + hydrogen atom, [H]	459.3
C-H	O=CC=[C]C(O)Cl + hydrogen atom, [H]	457.3
O-H	[O]C(Cl)C=CC=O + hydrogen atom, [H]	452.4
C-C	[CH]=CC=O + O[CH]Cl	410.0
C-C	formyl radical, [CH]=O + [CH]=CC(O)Cl	405.1
C-H	O=[C]C=CC(O)Cl + hydrogen atom, [H]	379.5
C-O	O=CC=C[CH]Cl + hydroxyl radical, [OH]	329.1
C-H	O=CC=C[C](O)Cl + hydrogen atom, [H]	288.8
C-Cl	O=CC=C[CH]O + chlorine atom, [Cl]	227.9